Tautomeric equilibria (computed, gas phase, 298.15 K, machine-learned potential, ±0.4 kcal/mol)

tautomer A: tautomer B; ΔH (A to B) (kcal/mol); ΔG (A to B) (kcal/mol)
- CC=C(O)C=CCCl: CCC(=O)C=CCCl; -8.5; -8.2
- CC=C(O)C=CCN: CCC(=O)C=CCN; -6.9; -7.8
- CC=C(O)C=CCNC(C)=O: CCC(=O)C=CCNC(C)=O; -9.5; -8.7
- CC=C(O)C=CCN=C(C)O: CCC(=O)C=CCNC(C)=O; -22.5; -22.3
- C=C(O)NCC=CC(O)=CC: CCC(=O)C=CCNC(C)=O; -35.4; -35.7
- C=C(O)NCC=CC(=O)CC: CCC(=O)C=CCNC(C)=O; -25.7; -25.8
- CC=C(O)C=CCOC: CCC(=O)C=CCOC; -9.1; -10.1
- CC=C(O)C=CCS: CCC(=O)C=CCS; -8.8; -8.6
- CC=CC=C(O)CBr: CCC=CC(=O)CBr; -4.8; -5.0
- CCC=CC(O)=CBr: CCC=CC(=O)CBr; -6.1; -6.4
- CC=CCC(=O)CBr: CCC=CC(=O)CBr; -1.5; -1.2
- CC=CCC(O)=CBr: CCC=CC(=O)CBr; -8.3; -8.5